Conformers, calculated (gas phase, atoms numbered as in the SMILES, hydrogens last, ±0.1 kcal/mol)

**C=COC/C=C/P(C)C**

conformer: shape, ΔE (kcal/mol)
1: C1-C2-O3-C4 0°; C2-O3-C4-C5 178°; O3-C4-C5-C6 0°; C5-C6-P7-C8 128°, 0.00
2: C1-C2-O3-C4 0°; C2-O3-C4-C5 -178°; O3-C4-C5-C6 -128°; C5-C6-P7-C8 129°, 0.39
3: C1-C2-O3-C4 -6°; C2-O3-C4-C5 82°; O3-C4-C5-C6 2°; C5-C6-P7-C8 129°, 0.51
4: C1-C2-O3-C4 0°; C2-O3-C4-C5 -76°; O3-C4-C5-C6 136°; C5-C6-P7-C8 120°, 0.91

**C=COC/C=C\P(C)C**

1: C1-C2-O3-C4 -1°; C2-O3-C4-C5 -179°; O3-C4-C5-C6 -137°; C5-C6-P7-C8 138°, 0.00
2: C1-C2-O3-C4 3°; C2-O3-C4-C5 79°; O3-C4-C5-C6 -136°; C5-C6-P7-C8 139°, 0.11
3: C1-C2-O3-C4 2°; C2-O3-C4-C5 76°; O3-C4-C5-C6 -142°; C5-C6-P7-C8 176°, 0.39
4: C1-C2-O3-C4 1°; C2-O3-C4-C5 179°; O3-C4-C5-C6 108°; C5-C6-P7-C8 175°, 0.74
5: C1-C2-O3-C4 0°; C2-O3-C4-C5 80°; O3-C4-C5-C6 133°; C5-C6-P7-C8 -135°, 1.07

**C=COC/C=C/[S@@](C)=O**

1: C1-C2-O3-C4 0°; C2-O3-C4-C5 179°; O3-C4-C5-C6 -2°; C5-C6-S7-C8 -118°, 0.00
2: C1-C2-O3-C4 -7°; C2-O3-C4-C5 83°; O3-C4-C5-C6 0°; C5-C6-S7-C8 -118°, 0.80
3: C1-C2-O3-C4 -1°; C2-O3-C4-C5 -178°; O3-C4-C5-C6 -128°; C5-C6-S7-C8 -118°, 1.52
4: C1-C2-O3-C4 -171°; C2-O3-C4-C5 78°; O3-C4-C5-C6 2°; C5-C6-S7-C8 -119°, 1.73
5: C1-C2-O3-C4 -1°; C2-O3-C4-C5 -179°; O3-C4-C5-C6 1°; C5-C6-S7-C8 121°, 2.22

**C=COC/C=C/[N+](=O)[O-]**

1: C1-C2-O3-C4 0°; C2-O3-C4-C5 180°; O3-C4-C5-C6 0°; C5-C6-N7-O8 -179°, 0.00
2: C1-C2-O3-C4 -6°; C2-O3-C4-C5 82°; O3-C4-C5-C6 2°; C5-C6-N7-O8 1°, 0.97
3: C1-C2-O3-C4 0°; C2-O3-C4-C5 178°; O3-C4-C5-C6 130°; C5-C6-N7-O8 179°, 1.39
4: C1-C2-O3-C4 0°; C2-O3-C4-C5 76°; O3-C4-C5-C6 -143°; C5-C6-N7-O8 -179°, 2.08
5: C1-C2-O3-C4 -170°; C2-O3-C4-C5 -180°; O3-C4-C5-C6 0°; C5-C6-N7-O8 -180°, 2.27

**C=COC/C=C\c1ccc(C(F)(F)F)cc1**

1: C1-C2-O3-C4 1°; C2-O3-C4-C5 -179°; O3-C4-C5-C6 96°; C5-C6-C7-C8 144°; C9-C10-C11-F12 -47°, 0.00
2: C1-C2-O3-C4 0°; C2-O3-C4-C5 78°; O3-C4-C5-C6 -136°; C5-C6-C7-C8 137°; C9-C10-C11-F12 78°, 0.57
3: C1-C2-O3-C4 0°; C2-O3-C4-C5 76°; O3-C4-C5-C6 90°; C5-C6-C7-C8 145°; C9-C10-C11-F12 138°, 1.07
4: C1-C2-O3-C4 166°; C2-O3-C4-C5 -74°; O3-C4-C5-C6 -91°; C5-C6-C7-C8 -145°; C9-C10-C11-F12 101°, 2.50
5: C1-C2-O3-C4 -1°; C2-O3-C4-C5 73°; O3-C4-C5-C6 17°; C5-C6-C7-C8 -137°; C9-C10-C11-F12 93°, 2.78

**C=COC/C=C\c1ccc(Cl)cc1**

1: C1-C2-O3-C4 -1°; C2-O3-C4-C5 -178°; O3-C4-C5-C6 -97°; C5-C6-C7-C8 -144°, 0.00
2: C1-C2-O3-C4 1°; C2-O3-C4-C5 -179°; O3-C4-C5-C6 96°; C5-C6-C7-C8 145°, 0.01
3: C1-C2-O3-C4 0°; C2-O3-C4-C5 77°; O3-C4-C5-C6 -138°; C5-C6-C7-C8 -41°, 0.53
4: C1-C2-O3-C4 -1°; C2-O3-C4-C5 76°; O3-C4-C5-C6 90°; C5-C6-C7-C8 145°, 1.05
5: C1-C2-O3-C4 -175°; C2-O3-C4-C5 -176°; O3-C4-C5-C6 -95°; C5-C6-C7-C8 37°, 2.23